# Vibrations (calculated, isolated molecules, harmonic)

## CC(=O)[C@@H]1C[C@@H]2NC[C@H](N)[C@H]2N1, C8H15N3O

Vibrational wavenumbers, cm⁻¹: 36, 46, 92, 113, 138, 207, 235, 272, 288, 328, 380, 439, 481, 517, 554, 583, 605, 613, 658, 774, 821, 850, 888, 909, 941, 956, 964, 986, 1006, 1019, 1058, 1070, 1112, 1127, 1163, 1164, 1177, 1203, 1207, 1227, 1253, 1262, 1277, 1291, 1308, 1344, 1348, 1382, 1398, 1404, 1426, 1437, 1449, 1470, 1476, 1486, 1505, 1522, 1657, 1768, 2933, 2957, 3020, 3038, 3047, 3049, 3055, 3089, 3117, 3118, 3164, 3492, 3512, 3558, 3584
Zero-point energy: 624.5 kJ/mol
Entropy at 298.15 K (vibrations below 60 cm^-1 counted as 60): 446.6 J/(mol K)
Rotational constants (GHz): 1.902, 0.583, 0.486

## CC(=O)[C@@H]1C[C@@H]2NC[C@@H]2[C@@H]1OC1(OCc2cnccn2)CC1, C16H21N3O3

Vibrational wavenumbers, cm⁻¹: 16, 30, 46, 72, 87, 102, 104, 132, 143, 165, 171, 175, 218, 234, 244, 278, 296, 312, 330, 390, 411, 427, 438, 466, 482, 499, 546, 557, 601, 630, 643, 660, 694, 707, 765, 779, 787, 799, 812, 845, 856, 869, 890, 923, 931, 947, 959, 961, 971, 985, 987, 989, 1015, 1025, 1035, 1036, 1041, 1050, 1064, 1067, 1074, 1082, 1087, 1109, 1136, 1154, 1164, 1177, 1189, 1190, 1194, 1206, 1215, 1225, 1258, 1267, 1276, 1281, 1298, 1318, 1328, 1335, 1348, 1356, 1371, 1381, 1383, 1397, 1416, 1417, 1435, 1451, 1473, 1478, 1494, 1496, 1511, 1515, 1518, 1585, 1626, 1766, 2979, 3032, 3042, 3045, 3047, 3056, 3074, 3099, 3114, 3117, 3124, 3126, 3150, 3153, 3156, 3175, 3193, 3209, 3245, 3257, 3553
Zero-point energy: 942.8 kJ/mol
Entropy at 298.15 K (vibrations below 60 cm^-1 counted as 60): 597.8 J/(mol K)
Rotational constants (GHz): 0.442, 0.239, 0.182

## CC(=O)[C@@H]1C[C@H]2NC[C@@H]2[C@H]1OC1(OCc2cnccn2)CC1, C16H21N3O3

Vibrational wavenumbers, cm⁻¹: 25, 34, 45, 58, 61, 77, 82, 113, 123, 135, 176, 194, 226, 242, 284, 289, 297, 311, 341, 362, 376, 414, 430, 460, 510, 516, 550, 568, 591, 617, 622, 660, 665, 700, 738, 779, 782, 805, 830, 844, 873, 880, 919, 922, 934, 953, 956, 960, 968, 973, 993, 995, 1000, 1019, 1038, 1039, 1050, 1060, 1075, 1078, 1083, 1087, 1100, 1114, 1124, 1152, 1175, 1190, 1193, 1197, 1200, 1214, 1225, 1230, 1255, 1270, 1271, 1273, 1298, 1306, 1334, 1344, 1349, 1356, 1362, 1372, 1397, 1405, 1419, 1437, 1440, 1451, 1476, 1482, 1488, 1494, 1510, 1512, 1514, 1579, 1626, 1770, 2968, 3014, 3027, 3041, 3044, 3066, 3075, 3084, 3112, 3126, 3133, 3137, 3149, 3152, 3162, 3181, 3181, 3198, 3243, 3254, 3510
Zero-point energy: 942.4 kJ/mol
Entropy at 298.15 K (vibrations below 60 cm^-1 counted as 60): 607.9 J/(mol K)
Rotational constants (GHz): 0.375, 0.274, 0.209

## CC(=O)[C@@H]1C[C@@H]2NCC[C@H]2CN1, C9H16N2O

Vibrational wavenumbers, cm⁻¹: 58, 74, 97, 123, 156, 203, 218, 290, 328, 338, 357, 459, 491, 513, 603, 613, 640, 690, 761, 796, 803, 842, 903, 916, 939, 946, 970, 998, 1008, 1020, 1067, 1090, 1111, 1127, 1132, 1165, 1172, 1189, 1206, 1244, 1249, 1279, 1295, 1303, 1326, 1336, 1350, 1354, 1374, 1378, 1400, 1403, 1408, 1468, 1471, 1484, 1489, 1493, 1499, 1506, 1521, 1776, 2970, 2993, 3013, 3014, 3023, 3044, 3046, 3064, 3082, 3090, 3099, 3116, 3119, 3164, 3494, 3527
Zero-point energy: 656.0 kJ/mol
Entropy at 298.15 K (vibrations below 60 cm^-1 counted as 60): 440.1 J/(mol K)
Rotational constants (GHz): 2.104, 0.551, 0.478

## CC(=O)[C@@H]1C[C@@H]2OCCC[C@@H]2[C@@H]1N, C10H17NO2

Vibrational wavenumbers, cm⁻¹: 44, 70, 117, 132, 142, 215, 231, 247, 307, 316, 341, 352, 416, 430, 457, 499, 528, 602, 638, 674, 765, 799, 820, 834, 867, 890, 928, 932, 936, 958, 984, 1016, 1027, 1052, 1060, 1090, 1097, 1122, 1138, 1160, 1180, 1198, 1230, 1233, 1256, 1269, 1297, 1298, 1314, 1330, 1359, 1366, 1369, 1376, 1388, 1396, 1402, 1415, 1430, 1476, 1486, 1489, 1495, 1497, 1510, 1673, 1773, 2979, 2995, 3009, 3026, 3027, 3044, 3049, 3059, 3062, 3080, 3098, 3108, 3120, 3130, 3160, 3490, 3580
Zero-point energy: 698.4 kJ/mol
Entropy at 298.15 K (vibrations below 60 cm^-1 counted as 60): 453.8 J/(mol K)
Rotational constants (GHz): 1.659, 0.553, 0.502

## CC(=O)[C@@H]1C[C@@H]2OCCC[C@@H]2[C@H]1N, C10H17NO2

Vibrational wavenumbers, cm⁻¹: 42, 56, 106, 135, 188, 197, 238, 264, 273, 337, 343, 372, 395, 404, 478, 499, 542, 581, 604, 648, 730, 773, 834, 868, 874, 884, 887, 934, 957, 983, 1008, 1028, 1034, 1050, 1076, 1086, 1098, 1119, 1143, 1165, 1189, 1202, 1215, 1252, 1271, 1276, 1294, 1322, 1325, 1337, 1354, 1357, 1368, 1380, 1387, 1395, 1399, 1414, 1432, 1475, 1486, 1486, 1494, 1495, 1510, 1666, 1749, 2979, 2999, 3008, 3032, 3040, 3044, 3052, 3068, 3078, 3088, 3096, 3107, 3112, 3126, 3160, 3487, 3570
Zero-point energy: 698.7 kJ/mol
Entropy at 298.15 K (vibrations below 60 cm^-1 counted as 60): 454.6 J/(mol K)
Rotational constants (GHz): 1.313, 0.626, 0.529